**Conformers, computed (isolated molecules, atoms numbered as in the SMILES, hydrogens last, machine-learned potential, ±0.4 kJ/mol)**

C(=C\Oc1ccccc1)/C=N/c1ccco1:

conformer,shape,energy above the lowest (kJ/mol)
1,C1-C2-O3-C4 160°; C2-O3-C4-C5 149°; C2-C1-C10-N11 -180°; C10-N11-C12-C13 180°,0.00
2,C1-C2-O3-C4 3°; C2-O3-C4-C5 83°; C2-C1-C10-N11 -180°; C10-N11-C12-C13 -179°,0.78
3,C1-C2-O3-C4 163°; C2-O3-C4-C5 150°; C2-C1-C10-N11 2°; C10-N11-C12-C13 -179°,8.06
4,C1-C2-O3-C4 0°; C2-O3-C4-C5 -91°; C2-C1-C10-N11 0°; C10-N11-C12-C13 180°,9.77

NCCC(=O)NCC(F)F:

conformer,shape,energy above the lowest (kJ/mol)
1,H11-N1-C2-C3 -172°; N1-C2-C3-C4 71°; C2-C3-C4-O5 137°; C3-C4-N6-C7 177°; C4-N6-C7-C8 -78°; hydrogen bond N6-H···N1 2.02 Å,0.00
2,H11-N1-C2-C3 -176°; N1-C2-C3-C4 68°; C2-C3-C4-O5 150°; C3-C4-N6-C7 -178°; C4-N6-C7-C8 78°; hydrogen bond N6-H···N1 2.02 Å,0.33
3,H11-N1-C2-C3 -90°; N1-C2-C3-C4 62°; C2-C3-C4-O5 100°; C3-C4-N6-C7 170°; C4-N6-C7-C8 -67°,5.94
4,H11-N1-C2-C3 170°; N1-C2-C3-C4 64°; C2-C3-C4-O5 13°; C3-C4-N6-C7 -176°; C4-N6-C7-C8 79°,6.86
5,H11-N1-C2-C3 -177°; N1-C2-C3-C4 69°; C2-C3-C4-O5 146°; C3-C4-N6-C7 -175°; C4-N6-C7-C8 112°; hydrogen bond N6-H···N1 2.01 Å,6.90

CC(=O)OCC(=O)/C=C/CS:

conformer,shape,energy above the lowest (kJ/mol)
1,C1-C2-O4-C5 172°; C2-O4-C5-C6 -74°; O4-C5-C6-O7 -1°; C5-C6-C8-C9 1°; C8-C9-C10-S11 118°,0.00
2,C1-C2-O4-C5 -173°; C2-O4-C5-C6 75°; O4-C5-C6-O7 2°; C5-C6-C8-C9 180°; C8-C9-C10-S11 117°,0.82
3,C1-C2-O4-C5 -179°; C2-O4-C5-C6 62°; O4-C5-C6-O7 -156°; C5-C6-C8-C9 19°; C8-C9-C10-S11 114°,2.15
4,C1-C2-O4-C5 -177°; C2-O4-C5-C6 -71°; O4-C5-C6-O7 168°; C5-C6-C8-C9 179°; C8-C9-C10-S11 116°,4.21
5,C1-C2-O4-C5 -173°; C2-O4-C5-C6 75°; O4-C5-C6-O7 0°; C5-C6-C8-C9 3°; C8-C9-C10-S11 116°,4.67

CC(=O)OCC(=O)/C=C\CS:

conformer,shape,energy above the lowest (kJ/mol)
1,C1-C2-O4-C5 -174°; C2-O4-C5-C6 73°; O4-C5-C6-O7 3°; C5-C6-C8-C9 160°; C8-C9-C10-S11 96°,0.00
2,C1-C2-O4-C5 173°; C2-O4-C5-C6 -73°; O4-C5-C6-O7 -2°; C5-C6-C8-C9 165°; C8-C9-C10-S11 93°,0.39
3,C1-C2-O4-C5 -177°; C2-O4-C5-C6 65°; O4-C5-C6-O7 -157°; C5-C6-C8-C9 -141°; C8-C9-C10-S11 111°,1.17
4,C1-C2-O4-C5 179°; C2-O4-C5-C6 -69°; O4-C5-C6-O7 162°; C5-C6-C8-C9 157°; C8-C9-C10-S11 97°,2.69
5,C1-C2-O4-C5 179°; C2-O4-C5-C6 172°; O4-C5-C6-O7 154°; C5-C6-C8-C9 164°; C8-C9-C10-S11 95°,7.41